Bond strengths of ClCC1CCCO1 (computed, isolated molecules, 298.15 K, ±0.4 kcal/mol)

| bond | radicals formed | bond dissociation enthalpy (kcal/mol) |
| --- | --- | --- |
| C-H | ClCC1[CH]CCO1 + hydrogen atom, [H] | 98.8 |
| C-H | Cl[CH]C1CCCO1 + hydrogen atom, [H] | 98.7 |
| C-H | ClCC1C[CH]CO1 + hydrogen atom, [H] | 98.4 |
| C-H | ClCC1CC[CH]O1 + hydrogen atom, [H] | 94.1 |
| C-H | ClC[C]1CCCO1 + hydrogen atom, [H] | 89.9 |
| C-Cl | chlorine atom, [Cl] + [CH2]C1CCCO1 | 86.3 |
| C-C | [CH2]Cl + [CH]1CCCO1 | 84.8 |